Geometry and vibrations of O/N=C(/Cc1ccncc1)C1CCC1, C11H14N2O (calculated, gas phase, Å, at the energy minimum)

28
O/N=C(/Cc1ccncc1)C1CCC1
H -0.9947 1.2811 -1.9418
H 2.7398 -1.1646 2.4412
C 0.1854 -0.9991 -1.0393
O 1.6030 -1.3488 -2.7052
H -1.2080 -1.6294 0.4522
C 1.1940 -0.0519 1.2166
H 3.2771 -1.6758 -0.4223
C -2.7805 1.9379 1.3340
C -2.3435 0.6438 1.0786
H -3.2930 2.1658 2.2599
H 1.5214 -1.6873 -3.5991
C -1.6855 0.3703 -0.1153
N -2.6052 2.9610 0.4948
C 1.3542 -0.4955 -0.2550
H -1.8629 -1.4829 -1.1756
H 3.3719 0.0901 1.3592
N 0.2740 -1.4235 -2.2441
H -2.5112 -0.1373 1.8084
H 1.9571 -2.4758 0.4546
H 1.0313 1.0051 1.4125
C 2.4201 -1.5160 0.2248
H 1.8547 0.2845 -0.8308
C 2.5889 -0.6542 1.4935
C -1.5018 1.4311 -0.9980
H 0.4204 -0.6282 1.7235
C -1.1950 -1.0165 -0.4509
H -1.8376 3.5260 -1.3254
C -1.9741 2.6903 -0.6511

Vibrational wavenumbers, cm⁻¹: 24, 38, 47, 73, 146, 167, 210, 272, 278, 308, 347, 385, 411, 438, 489, 558, 567, 620, 678, 700, 742, 758, 795, 813, 847, 889, 899, 923, 940, 948, 966, 980, 991, 1005, 1009, 1033, 1058, 1092, 1106, 1133, 1196, 1205, 1227, 1243, 1246, 1249, 1259, 1262, 1275, 1281, 1294, 1322, 1364, 1380, 1401, 1447, 1473, 1484, 1492, 1518, 1531, 1610, 1648, 1695, 3046, 3060, 3063, 3071, 3071, 3098, 3122, 3133, 3144, 3169, 3172, 3187, 3191, 3845
Zero-point energy: 6.395 eV
Entropy at 298.15 K (vibrations below 60 cm^-1 counted as 60): 470.4 J/(mol K)
Rotational constants (GHz): 1.155, 0.453, 0.380